Geometry (computed, gas phase, Å, at the energy minimum)

CS[C@@]1(CCO)CCC[C@H](NC(=O)c2cccnc2)NS1, C14H21N3O2S2:

42
C14H21N3O2S2
C -3.3365 2.4847 1.6517
S -2.5423 2.4578 0.0337
C -2.5240 0.6729 -0.3596
C -3.8889 -0.0117 -0.2011
C -5.0053 0.4581 -1.1265
O -5.5053 1.7442 -0.8120
C -2.0073 0.5488 -1.7953
C -0.5618 0.9647 -2.0674
C 0.4967 0.0394 -1.4682
C 0.9881 0.4844 -0.1005
N 1.9838 -0.4558 0.4070
C 3.2636 -0.4248 -0.0424
O 3.6184 0.3099 -0.9523
C 4.2192 -1.3527 0.6358
C 3.8311 -2.4974 1.3241
C 4.8121 -3.2886 1.9047
C 6.1401 -2.9015 1.7760
N 6.5335 -1.8093 1.1137
C 5.5817 -1.0632 0.5539
N -0.0364 0.6239 0.9236
S -1.4738 -0.2286 0.8534
H -4.4026 2.2929 1.5659
H -2.8667 1.7520 2.3052
H -3.1758 3.4826 2.0523
H -3.7276 -1.0794 -0.3874
H -4.2285 0.0796 0.8319
H -4.6871 0.4083 -2.1713
H -5.8476 -0.2223 -1.0144
H -4.7692 2.3625 -0.8803
H -2.1328 -0.4966 -2.0916
H -2.6610 1.1432 -2.4384
H -0.4390 0.9777 -3.1507
H -0.3931 1.9925 -1.7348
H 1.3785 0.0110 -2.1073
H 0.1168 -0.9809 -1.3910
H 1.4727 1.4579 -0.2097
H 1.7802 -0.8579 1.3054
H 2.7904 -2.7862 1.3850
H 4.5574 -4.1914 2.4398
H 6.9280 -3.4963 2.2193
H 5.8982 -0.1851 0.0077
H -0.1780 1.5811 1.2118

Rotational constants (GHz): 0.796, 0.099, 0.096

CS[C@@]1(CCO)c2ncc(/C=N/O)nc2S[C@@H]1C(F)(F)CO, C12H15F2N3O3S2:

37
C12H15F2N3O3S2
C 1.9380 -1.5398 -2.0600
S 0.1869 -1.9696 -2.0919
C -0.4613 -1.2800 -0.5015
C -0.2902 -2.2906 0.6494
C 1.0615 -2.9688 0.8290
O 2.0884 -2.1586 1.3582
C 0.1412 0.0824 -0.3159
N 1.2425 0.3329 0.3731
C 1.6914 1.5947 0.3626
C 1.0437 2.5943 -0.3613
C 1.5340 3.9725 -0.4239
N 2.6132 4.2888 0.1806
O 2.9010 5.6340 -0.0026
N -0.0889 2.3531 -1.0476
C -0.5287 1.1101 -1.0006
S -1.9995 0.5879 -1.7759
C -1.9546 -0.9882 -0.8464
C -2.9541 -0.9022 0.3162
F -3.1038 -2.1354 0.8630
F -4.1740 -0.6097 -0.2395
C -2.6937 0.1229 1.4069
O -3.7374 0.1428 2.3449
H 2.4306 -1.8768 -1.1518
H 2.0844 -0.4708 -2.1944
H 2.3644 -2.0630 -2.9135
H -1.0081 -3.0895 0.4667
H -0.5689 -1.8212 1.5948
H 1.3645 -3.4227 -0.1196
H 0.9124 -3.7844 1.5372
H 1.9366 -1.2417 1.0825
H 2.5840 1.8131 0.9288
H 0.9572 4.6944 -0.9934
H 3.7187 5.7483 0.4877
H -2.3430 -1.7701 -1.5017
H -1.7883 -0.1434 1.9464
H -2.5495 1.0951 0.9312
H -4.5504 0.3594 1.8823

Rotational constants (GHz): 0.317, 0.178, 0.148

CS[C@@]1(CCO)c2ncc(/C=N/O)nc2S[C@H]1C(F)(F)CO, C12H15F2N3O3S2:

37
C12H15F2N3O3S2
C -1.8947 -1.6918 1.1339
S -0.9082 -0.6143 2.1925
C 0.0932 0.4087 1.0324
C 1.2895 0.8414 1.9023
C 2.1029 2.0047 1.3742
O 2.4969 1.7133 0.0384
C 0.5069 -0.4716 -0.1168
N 1.4337 -1.4094 -0.0148
C 1.6324 -2.1597 -1.1017
C 0.8838 -1.9888 -2.2690
C 1.0749 -2.8148 -3.4629
N 1.9719 -3.7232 -3.4744
O 1.9829 -4.3848 -4.6983
N -0.0714 -1.0493 -2.3671
C -0.2350 -0.2996 -1.2912
S -1.4376 0.9664 -1.1907
C -0.6225 1.5915 0.3269
C -1.5298 2.5254 1.1292
F -1.0755 2.5641 2.4187
F -1.3361 3.7869 0.6326
C -3.0343 2.3259 1.1445
O -3.4550 1.0661 1.5841
H -1.2587 -2.3236 0.5182
H -2.5920 -1.1207 0.5290
H -2.4487 -2.3233 1.8262
H 1.9274 -0.0366 1.9991
H 0.9323 1.1089 2.8973
H 1.5239 2.9321 1.4133
H 2.9764 2.1316 2.0176
H 3.0455 2.4306 -0.2830
H 2.3936 -2.9242 -1.0507
H 0.4374 -2.6251 -4.3210
H 2.6915 -5.0231 -4.5883
H 0.1760 2.2331 -0.0422
H -3.4032 2.4685 0.1296
H -3.4265 3.1333 1.7696
H -2.8437 0.7512 2.2625

Rotational constants (GHz): 0.453, 0.151, 0.144

CS[C@@]1(CCO)c2ncc(/C=N\O)nc2S[C@H]1C(F)(F)CO, C12H15F2N3O3S2:

37
C12H15F2N3O3S2
C -0.1357 -0.2739 3.0007
S 0.9636 0.8094 2.0721
C 0.3480 0.7099 0.3449
C 1.4965 1.3428 -0.4627
C 1.3327 1.3544 -1.9696
O 0.5040 2.4596 -2.3367
C 0.1942 -0.7439 -0.0140
N 1.2189 -1.5409 -0.2489
C 0.9359 -2.8322 -0.4768
C -0.3761 -3.3165 -0.4440
C -0.7967 -4.7114 -0.6365
N -0.1378 -5.7752 -0.9055
O 1.2326 -5.5577 -1.0398
N -1.4218 -2.4906 -0.2210
C -1.1246 -1.2205 -0.0281
S -2.3287 0.0092 0.2425
C -1.0560 1.3275 0.0719
C -1.5121 2.5516 0.8592
F -1.6945 2.2576 2.1745
F -2.7481 2.8740 0.3785
C -0.6211 3.7818 0.7826
O -0.5492 4.3349 -0.5009
H -0.1050 -1.2903 2.6134
H -1.1528 0.1023 3.0145
H 0.2664 -0.2752 4.0118
H 1.6884 2.3616 -0.1205
H 2.3823 0.7532 -0.2287
H 0.8950 0.4175 -2.3222
H 2.3164 1.4653 -2.4274
H 0.4230 2.4999 -3.2910
H 1.7652 -3.4861 -0.6793
H -1.8612 -4.8755 -0.5360
H 1.5579 -6.4391 -1.2361
H -1.0843 1.6348 -0.9732
H 0.3534 3.5211 1.2023
H -1.0802 4.5250 1.4321
H -0.0884 3.7356 -1.1017

Rotational constants (GHz): 0.458, 0.154, 0.146